Calculated reaction thermochemistry (isolated molecules, 298.15 K, from a machine-learned potential, ±0.6 kcal/mol):

reaction	heat of reaction (kcal/mol)	ΔG (kcal/mol)
NC(=O)c1nnsn1 + O (water) ⇌ N (ammonia) + O=C(O)c1nnsn1	6.1	6.5
CC(C)C(C)C[N+](=O)[O-] + C (methane) ⇌ CC (ethane) + CCC(C)C[N+](=O)[O-]	3.4	2.0
CC(C)C(C)C[N+](=O)[O-] + ClCl (chlorine) ⇌ CC(C[N+](=O)[O-])C(C)(C)Cl + Cl (hydrogen chloride)	-32.4	-31.5
CC(C)C(C)C[N+](=O)[O-] + 3 [H][H] (hydrogen) ⇌ CC(C)C(C)CN + 2 O (water)	-101.2	-98.0
CC(C)C(C)C[N+](=O)[O-] + ClCl (chlorine) ⇌ CC(C)C(CCl)C[N+](=O)[O-] + Cl (hydrogen chloride)	-27.8	-27.1
CSSCCC(=O)O + C (methane) ⇌ CC(=O)O (acetic acid) + CCSSC	2.3	-1.0
CSSCCC(=O)O ⇌ CCSSC + O=C=O (carbon dioxide)	-6.8	-18.1
CSSCCC(=O)O + C (methane) ⇌ CCC(=O)O (propionic acid) + CSSC (dimethyl disulfide)	3.4	0.6
CSSCCC(=O)O + CO (methanol) ⇌ COC(=O)CCSSC + O (water)	-5.0	-4.1
CC(N)(O)CF + C (methane) ⇌ CC(N)O + CCF	7.3	4.8
CC(N)(O)CF ⇌ CC(N)=CF + O (water)	13.7	2.1
CC(N)(O)CF + ClCl (chlorine) ⇌ CC(N)(O)C(F)Cl + Cl (hydrogen chloride)	-29.8	-29.1
CC(N)(O)CF + ClCl (chlorine) ⇌ NC(O)(CF)CCl + Cl (hydrogen chloride)	-26.7	-26.1
CS(=O)COP(=O)(O)O + ClCl (chlorine) ⇌ O=S(CCl)COP(=O)(O)O + Cl (hydrogen chloride)	-24.3	-23.6
CS(=O)COP(=O)(O)O + O (water) ⇌ CS(=O)CO + O=P(O)(O)O (phosphoric acid)	5.2	3.1
CS(=O)COP(=O)(O)O + ClCl (chlorine) ⇌ CS(=O)C(Cl)OP(=O)(O)O + Cl (hydrogen chloride)	-26.9	-26.4
NCc1cocc1Br + ClCl (chlorine) ⇌ NC(Cl)c1cocc1Br + Cl (hydrogen chloride)	-32.5	-31.7
NCc1cocc1Br + ClCl (chlorine) ⇌ NCc1coc(Cl)c1Br + Cl (hydrogen chloride)	-26.2	-25.8
NCc1cocc1Br + C (methane) ⇌ CN (methylamine) + Cc1cocc1Br	4.0	1.8
NCc1cocc1Br + ClCl (chlorine) ⇌ NCc1c(Br)coc1Cl + Cl (hydrogen chloride)	-26.8	-26.5